**Geometry (computed, isolated molecules, Å, at the energy minimum)**

**OCn1nnc2cnncc21, C5H5N5O**

16
C5H5N5O
N -0.92 2.94 0.06
C 0.87 1.45 0.02
C -1.80 1.96 -0.08
N -2.05 -0.56 -0.32
C 1.22 -1.85 -0.18
N -1.17 -1.50 -0.36
O 1.67 -2.01 1.13
H 1.03 -2.54 1.61
H 1.94 1.33 0.08
H 0.92 -2.78 -0.65
C -0.02 0.37 -0.13
H 2.04 -1.39 -0.74
H -2.84 2.25 -0.10
N 0.41 2.68 0.11
N 0.07 -0.97 -0.27
C -1.38 0.63 -0.18

Rotational constants (GHz): 2.272, 0.948, 0.705

**OCn1nncc1NC[C@@H]1COC[C@@H]2CCC[C@H]12, C12H20N4O2**

38
C12H20N4O2
C 0.53 -3.76 -1.27
C 2.38 -1.85 0.46
H 1.81 0.04 -1.21
O 0.41 4.62 0.24
C -0.87 0.52 -0.90
N -0.99 1.96 -0.70
H -1.24 4.81 -0.86
H -0.19 0.09 1.08
H -1.33 5.67 0.70
H 0.13 -4.42 0.77
H 2.67 -2.05 -0.59
H 0.83 -2.39 1.82
H -1.05 -2.00 0.36
N -1.67 3.67 0.81
H 1.39 -3.97 -1.91
H -0.55 0.37 -1.93
H 1.65 1.29 0.04
H -0.12 2.47 -0.84
H 0.69 4.68 1.16
C 0.04 -2.31 -1.46
C 1.01 -2.46 0.74
H -0.91 -2.26 -2.00
C -2.45 1.75 1.37
C 0.07 -0.20 0.06
C -0.07 -1.71 -0.05
H 0.76 -1.74 -2.06
H 1.84 -4.45 0.37
N -2.89 2.69 2.25
C 1.52 0.22 -0.16
H 3.14 -2.29 1.10
H -0.24 -4.48 -1.53
C -1.65 2.38 0.44
O 2.41 -0.46 0.70
C 0.91 -3.89 0.22
N -2.42 3.85 1.93
H -1.87 0.10 -0.82
C -0.98 4.77 0.19
H -2.72 0.71 1.46

Rotational constants (GHz): 0.902, 0.206, 0.192

**OCn1nncc1NC[C@@H]1COC[C@H]2CCC[C@@H]21, C12H20N4O2**

38
C12H20N4O2
O 1.91 -1.01 0.17
H -1.42 1.17 -0.07
C -0.38 -1.84 2.32
H 0.33 -2.14 -0.36
C 0.00 -0.10 -1.06
H -2.76 -0.45 0.54
C -0.85 0.27 0.15
H 0.61 -1.45 2.21
C 2.07 1.27 -0.56
C 0.40 2.43 -1.79
H 1.39 0.67 -2.47
C -1.51 -1.59 1.58
H 3.42 2.99 -0.53
H 1.36 -1.64 -1.71
H 3.48 2.02 -1.99
H 1.94 3.51 -2.91
N -1.81 -0.78 0.50
H 3.30 -0.36 -1.22
H -0.69 -0.39 -1.87
H -4.61 -1.21 2.84
C -3.82 -2.56 1.71
N -0.69 -2.78 3.26
H -4.21 -3.40 2.29
N -1.93 -3.12 3.15
H -0.21 2.77 -0.96
H 3.58 0.09 0.47
H -0.21 0.49 1.01
H -3.86 -2.78 0.65
O -4.56 -1.38 1.89
C 2.81 2.42 -1.22
C 2.82 -0.02 -0.30
C 0.90 -1.31 -0.78
H 1.57 4.23 -1.35
H 1.65 1.62 0.39
H -0.21 2.50 -2.70
C 1.69 3.28 -1.87
C 0.92 1.02 -1.53
N -2.45 -2.41 2.11

Rotational constants (GHz): 0.923, 0.216, 0.188

**OCn1nnnc1Cl, C2H3ClN4O**

11
C2H3ClN4O
H 1.79 -0.41 0.33
H 0.33 1.45 1.84
C -0.70 -1.15 -0.52
N -0.11 0.04 -0.33
C 1.09 0.42 0.40
Cl -0.03 -2.61 -0.02
O 0.84 0.64 1.75
N -0.93 0.98 -0.85
H 1.49 1.29 -0.11
N -1.83 -0.99 -1.15
N -1.94 0.35 -1.33

Rotational constants (GHz): 2.138, 1.894, 1.074

**ON(C#Cc1ccnc2cnncc12)C1CC1, C12H10N4O**

27
C12H10N4O
H -1.22 -2.90 0.24
H -2.50 -2.61 -1.02
C -1.41 1.21 0.98
C -0.44 -2.62 -1.80
C 2.18 2.08 0.51
H -1.30 4.55 2.65
H 3.03 3.93 1.22
H -1.52 0.24 0.51
N -2.49 1.71 1.51
H 2.37 -3.26 -1.84
N 0.85 -2.29 -1.25
C -0.14 1.85 0.98
N -2.43 2.94 2.12
C -0.08 3.10 1.60
H 3.12 1.73 0.09
C -1.30 3.58 2.16
C 1.02 0.04 -0.22
H -0.70 -2.07 -2.70
C 2.13 3.33 1.15
C 1.04 1.31 0.41
N 1.04 3.85 1.70
C -0.90 -4.03 -1.65
H -1.48 -4.45 -2.45
H -0.22 -4.71 -1.15
C -1.50 -2.94 -0.80
O 1.88 -2.53 -2.22
C 0.96 -1.05 -0.75

Rotational constants (GHz): 0.899, 0.255, 0.201

**ON(C#Cc1ccncn1)c1ccccn1, C11H8N4O**

24
C11H8N4O
H -3.36 0.33 -4.94
C -0.72 0.44 -1.18
C 0.17 0.88 -0.48
N -2.42 -1.16 -1.57
C -1.75 -0.08 -2.01
C 3.16 0.50 3.07
C -2.06 0.51 -3.24
H -1.52 1.38 -3.59
C 1.56 0.62 1.45
O 1.91 2.36 -0.12
N 1.09 1.32 0.35
H 0.91 -1.98 3.48
C -3.38 -1.62 -2.37
N -3.75 -1.15 -3.55
C 1.40 -1.11 3.06
N 2.67 1.11 1.99
H 3.00 -1.07 4.52
C -3.08 -0.07 -3.97
C 0.87 -0.50 1.95
H 4.06 0.92 3.48
H 2.62 2.34 0.56
H -3.91 -2.49 -2.01
C 2.57 -0.61 3.65
H -0.02 -0.86 1.46

Rotational constants (GHz): 1.493, 0.219, 0.192